Calculated bond dissociation enthalpy by substituent (gas phase, 298.15 K, from a machine-learned potential, ±0.5 kcal/mol):

substituent: molecule, product, bond dissociation enthalpy (kcal/mol)
hydroxy: O=C(O)CCC(O)F, O=C(O)C[CH]C(O)F + [H], 100.3
dimethylamino: CN(C)C(F)CCC(=O)O, CN(C)C(F)[CH]CC(=O)O + [H], 100.6
methoxymethyl: COCC(F)CCC(=O)O, COCC(F)[CH]CC(=O)O + [H], 100.7
H: O=C(O)CCCF, O=C(O)C[CH]CF + [H], 101.0
mercapto: O=C(O)CCC(F)S, O=C(O)C[CH]C(F)S + [H], 101.3
4-(trifluoromethyl)phenyl: O=C(O)CCC(F)c1ccc(C(F)(F)F)cc1, O=C(O)C[CH]C(F)c1ccc(C(F)(F)F)cc1 + [H], 101.7
acetoxy: CC(=O)OC(F)CCC(=O)O, CC(=O)OC(F)[CH]CC(=O)O + [H], 101.8

cyclopropyl: O=S(=O)(O)OCC(O)CC1CC1, [O]C(COS(=O)(=O)O)CC1CC1 + [H], 108.1
vinyl: C=CCC(O)COS(=O)(=O)O, C=CCC([O])COS(=O)(=O)O + [H], 108.5
H: CC(O)COS(=O)(=O)O, CC([O])COS(=O)(=O)O + [H], 109.3
trifluoromethyl: O=S(=O)(O)OCC(O)CC(F)(F)F, [O]C(COS(=O)(=O)O)CC(F)(F)F + [H], 109.9
chloro: O=S(=O)(O)OCC(O)CCl, [O]C(CCl)COS(=O)(=O)O + [H], 110.6
cyano: N#CCC(O)COS(=O)(=O)O, N#CCC([O])COS(=O)(=O)O + [H], 110.9
fluoro: O=S(=O)(O)OCC(O)CF, [O]C(CF)COS(=O)(=O)O + [H], 111.1